Bond dissociation enthalpies (calculated, gas phase, 298.15 K, ±1.9 kJ/mol)

CCCN=CCCN:

| bond | radicals formed | bond dissociation enthalpy (kJ/mol) |
| --- | --- | --- |
| C-C | [CH2]C=NCCC + [CH2]N | 304.9 |
| C-N | [CH2]CC + [N]=CCCN | 319.0 |
| C-C | ethyl radical, [CH2]C + [CH2]N=CCCN | 328.9 |
| C-N | [CH2]CC=NCCC + amino radical, [NH2] | 366.5 |
| C-H | CC[CH]N=CCCN + hydrogen atom, [H] | 368.3 |
| C-H | CCCN=C[CH]CN + hydrogen atom, [H] | 376.2 |
| C-C | methyl radical, [CH3] + [CH2]CN=CCCN | 379.5 |
| C-C | [CH]=NCCC + [CH2]CN | 384.6 |
| C-H | CCCN=CC[CH]N + hydrogen atom, [H] | 386.1 |
| C-H | CCCN=[C]CCN + hydrogen atom, [H] | 405.6 |
| C-H | C[CH]CN=CCCN + hydrogen atom, [H] | 417.9 |
| N-H | CCCN=CCC[NH] + hydrogen atom, [H] | 423.7 |
| C-H | [CH2]CCN=CCCN + hydrogen atom, [H] | 424.6 |

CCCC=CC(F)(F)F:

| bond | radicals formed | bond dissociation enthalpy (kJ/mol) |
| --- | --- | --- |
| C-C | ethyl radical, [CH2]C + [CH2]C=CC(F)(F)F | 314.7 |
| C-H | CC[CH]C=CC(F)(F)F + hydrogen atom, [H] | 359.5 |
| C-C | methyl radical, [CH3] + [CH2]CC=CC(F)(F)F | 376.8 |
| C-H | C[CH]CC=CC(F)(F)F + hydrogen atom, [H] | 414.8 |
| C-H | [CH2]CCC=CC(F)(F)F + hydrogen atom, [H] | 424.7 |
| C-C | [CH2]CC + [CH]=CC(F)(F)F | 432.8 |
| C-H | CCC[C]=CC(F)(F)F + hydrogen atom, [H] | 457.0 |
| C-C | [CH]=CCCC + F[C](F)F | 461.8 |
| C-H | CCCC=[C]C(F)(F)F + hydrogen atom, [H] | 475.8 |
| C-F | CCCC=C[C](F)F + fluorine atom, [F] | 489.7 |

CCc1ncc(S)cn1:

| bond | radicals formed | bond dissociation enthalpy (kJ/mol) |
| --- | --- | --- |
| C-C | methyl radical, [CH3] + [CH2]c1ncc(S)cn1 | 331.2 |
| S-H | CCc1ncc([S])cn1 + hydrogen atom, [H] | 334.7 |
| C-H | C[CH]c1ncc(S)cn1 + hydrogen atom, [H] | 365.7 |
| C-S | CCc1nc[c]cn1 + sulfanyl radical, [SH] | 369.8 |
| C-C | ethyl radical, [CH2]C + Sc1cn[c]nc1 | 427.8 |
| C-H | [CH2]Cc1ncc(S)cn1 + hydrogen atom, [H] | 427.8 |
| C-H | CCc1n[c]c(S)cn1 + hydrogen atom, [H] | 442.7 |

COP(=O)(OC)OCO:

| bond | radicals formed | bond dissociation enthalpy (kJ/mol) |
| --- | --- | --- |
| C-O | methyl radical, [CH3] + COP([O])(=O)OCO | 391.0 |
| C-H | COP(=O)(OC)O[CH]O + hydrogen atom, [H] | 406.6 |
| C-O | COP([O])(=O)OC + [CH2]O | 407.2 |
| C-H | [CH2]OP(=O)(OC)OCO + hydrogen atom, [H] | 420.6 |
| C-O | [CH2]OP(=O)(OC)OC + hydroxyl radical, [OH] | 431.3 |
| O-H | COP(=O)(OC)OC[O] + hydrogen atom, [H] | 451.2 |
| O-P | CO[P](=O)OC + [O]CO | 475.6 |
| O-P | methoxy radical, C[O] + CO[P](=O)OCO | 475.8 |

CCN(C)[N+](=O)[O-]:

| bond | radicals formed | bond dissociation enthalpy (kJ/mol) |
| --- | --- | --- |
| N-N | CC[N]C + O=[N+][O-] | 198.8 |
| C-C | methyl radical, [CH3] + [CH2]N(C)[N+](=O)[O-] | 347.5 |
| C-N | CC[N][N+](=O)[O-] + methyl radical, [CH3] | 352.0 |
| C-N | ethyl radical, [CH2]C + C[N][N+](=O)[O-] | 356.6 |
| C-H | [CH2]N(CC)[N+](=O)[O-] + hydrogen atom, [H] | 389.3 |
| C-H | C[CH]N(C)[N+](=O)[O-] + hydrogen atom, [H] | 389.9 |
| C-H | [CH2]CN(C)[N+](=O)[O-] + hydrogen atom, [H] | 429.8 |

N#CCC(=C=O)C=O:

| bond | radicals formed | bond dissociation enthalpy (kJ/mol) |
| --- | --- | --- |
| C-H | N#C[CH]C(=C=O)C=O + hydrogen atom, [H] | 358.9 |
| C-C | [CH2]C#N + O=C=[C]C=O | 365.3 |
| C-H | N#CCC([C]=O)=C=O + hydrogen atom, [H] | 377.6 |
| C-C | N#CC[C]=C=O + formyl radical, [CH]=O | 385.2 |
| C-C | [C]#N + [CH2]C(=C=O)C=O | 454.7 |

CC#CC=CC=NC:

| bond | radicals formed | bond dissociation enthalpy (kJ/mol) |
| --- | --- | --- |
| C-N | CC#CC=CC=[N] + methyl radical, [CH3] | 317.1 |
| C-H | [CH2]N=CC=CC#CC + hydrogen atom, [H] | 339.2 |
| C-H | [CH2]C#CC=CC=NC + hydrogen atom, [H] | 362.0 |
| C-H | CC#CC=C[C]=NC + hydrogen atom, [H] | 386.9 |
| C-H | CC#C[C]=CC=NC + hydrogen atom, [H] | 423.3 |
| C-C | [CH]=CC#CC + [CH]=NC | 447.7 |
| C-H | CC#CC=[C]C=NC + hydrogen atom, [H] | 456.7 |
| C-C | methyl radical, [CH3] + [C]#CC=CC=NC | 515.3 |
| C-C | [C]#CC + [CH]=CC=NC | 581.8 |